Isomers of C10H10N2, calculated (gas phase, 298.15 K, ±0.9 kJ/mol)

| isomer | ΔH relative to the lowest isomer listed (kJ/mol) |
| --- | --- |
| N#Cc1ccc(/C=C/CN)cc1 | 0.0 |
| N#Cc1ccc(/C=C\CN)cc1 | 8.6 |